Tautomers, calculated (isolated molecules, 298.15 K, ±0.5 kcal/mol)

| tautomer A | tautomer B | ΔH (A to B) (kcal/mol) | ΔG (A to B) (kcal/mol) |
| --- | --- | --- | --- |
| O=CC1CCC(S)C1 | OC=C1CCC(S)C1 | 6.9 | 7.0 |
| O=CC1CCC([N+](=O)[O-])C1 | O=CC1CCC(=[N+]([O-])O)C1 | 10.4 | 10.4 |
| O=CC1CCC([N+](=O)[O-])C1 | [O-][N+](O)=C1CCC(=CO)C1 | 18.4 | 18.1 |
| O=CC1CCC([N+](=O)[O-])C1 | O=[N+]([O-])C1CCC(=CO)C1 | 7.6 | 7.8 |
| O=[N+]([O-])C1CCC(C2CCC2)C1 | [O-][N+](O)=C1CCC(C2CCC2)C1 | 9.6 | 9.5 |
| O=[N+]([O-])C1CCC(S)C1 | [O-][N+](O)=C1CCC(S)C1 | 9.8 | 9.5 |
| O=[N+]([O-])C1CCC(c2ccco2)C1 | [O-][N+](O)=C1CCC(c2ccco2)C1 | 10.0 | 9.9 |
| nitrocyclopentane (O=[N+]([O-])C1CCCC1) | [O-][N+](O)=C1CCCC1 | 9.7 | 9.7 |
| C#CC1CCC(C(=O)O)CC1 | C#CC1CCC(=C(O)O)CC1 | 25.8 | 25.2 |
| C#CC1CCC(C(N)=O)CC1 | C#CC1CCC(=C(N)O)CC1 | 24.4 | 24.6 |
| C#CC1CCC(C(N)=O)CC1 | C#CC1CCC(C(=N)O)CC1 | 11.6 | 12.3 |